Calculated geometry (gas phase, Å, at the energy minimum)

39
C12H19F3N2O2S
C -0.322 -1.403 1.166
H 2.433 -0.558 1.550
S 1.778 -2.513 -2.209
C -1.652 -0.363 3.006
H -1.281 2.046 -0.181
H 0.761 0.773 2.454
O 1.234 2.680 -1.932
N -0.341 1.911 -0.510
H -2.016 3.025 -2.085
C 0.067 2.642 -1.585
H 3.165 -1.030 0.023
H -0.965 4.449 -2.010
F -0.756 -0.670 3.953
H -0.263 -0.788 -2.248
C -1.019 3.402 -2.306
H 0.443 -1.699 1.884
H -1.034 -2.222 1.094
F -2.545 -1.357 2.969
C 0.632 1.293 0.383
C -0.018 1.025 1.734
H 1.440 2.016 0.513
H 2.432 -3.657 -1.981
C 2.593 -0.248 0.517
C 1.155 -2.442 -0.517
H 1.526 0.268 -1.254
C 1.280 0.029 -0.217
O 1.409 -3.309 0.274
H -1.424 -0.257 -1.059
C -1.009 -0.134 1.660
F -2.306 0.733 3.426
C -0.753 -1.073 -1.310
H -1.042 -3.006 -1.919
C 0.321 -1.196 -0.209
H 3.205 0.653 0.522
H -0.834 3.346 -3.374
H -2.401 -2.120 -1.911
H -0.502 1.934 2.093
N -1.545 -2.294 -1.405
H -1.844 0.117 1.001

Structure: CC(=O)N[C@H]1C[C@H](C(F)(F)F)C[C@](CN)(C(=O)S)[C@@H]1C